Computed bonds broken and formed (isolated molecules, 298.15 K, bond dissociation enthalpies in kcal/mol, from a machine-learned potential, ±0.5 kcal/mol)

O=[N+]([O-])CSCC(F)(F)F + ClCl -> Cl + O=[N+]([O-])C(Cl)SCC(F)(F)F; broken H-C in O=[N+]([O-])CSCC(F)(F)F 92.5, Cl-Cl in ClCl 57.8; formed H-Cl in Cl 103.0, C-Cl in O=[N+]([O-])C(Cl)SCC(F)(F)F 68.6; ΔH 150.3 - 171.6 = -21.3 kcal/mol

O=[N+]([O-])CSCCO + CCl -> CSCCO + O=[N+]([O-])CCl; broken S-C in O=[N+]([O-])CSCCO 72.4, C-Cl in CCl 83.6; formed S-C in CSCCO 73.8, C-Cl in O=[N+]([O-])CCl 77.2; ΔH 156.0 - 151.0 = 5.0 kcal/mol